## Enthalpies of isomers (calculated, gas phase, 298.15 K)

### C9H11N3O3 (±0.2 kcal/mol)

isomer,enthalpy above the lowest of these (kcal/mol)
O=C(O)/C=C/NCn1ncc2c1CCO2,3.3
O=C(O)/C=C\NCn1ncc2c1CCO2,0.0

### C11H12ClN (±0.2 kcal/mol)

isomer,enthalpy above the lowest of these (kcal/mol)
Clc1ccc([C@H]2C[N@@]2C2CC2)cc1,3.0
Clc1ccc([C@H]2C[N@]2C2CC2)cc1,0.0

### C11H19N3 (±0.6 kcal/mol)

isomer,enthalpy above the lowest of these (kcal/mol)
CC(C)(C)N(N)c1ccccc1CN,16.5
CN(C)CNc1cccc(N(C)C)c1,14.8
CC(C)[C@]1(C#N)C[C@@H]2CCN[C@@H]2CN1,0.0